## Isomers (calculated, isolated molecules, 298.15 K)

### C11H18O2 (±0.2 kcal/mol)

| isomer | ΔH relative to the lowest isomer listed (kcal/mol) |
| --- | --- |
| C=C[C@@H](CC)C[C@H](C=C)OC(C)=O | 0.0 |
| C=C[C@@H](CC)C[C@@H](C=C)OC(C)=O | 0.1 |

### C11H9NO5 (±0.7 kcal/mol)

| isomer | ΔH relative to the lowest isomer listed (kcal/mol) |
| --- | --- |
| O=CCOC(=O)/C=C/c1ccc([N+](=O)[O-])cc1 | 0.0 |
| CC(=O)OC(=C=O)Cc1ccc([N+](=O)[O-])cc1 | 7.1 |
| O=CC(=O)/C=C/[C@@H](O)c1ccc([N+](=O)[O-])cc1 | 15.8 |

### C5H7NOS (±0.18 kcal/mol)

| isomer | ΔH relative to the lowest isomer listed (kcal/mol) |
| --- | --- |
| C=C[C@@H]1C(=O)N[C@H]1S | 0.0 |
| C=C[C@@H]1C(=O)N[C@@H]1S | 1.0 |

### C7H8O6 (±0.2 kcal/mol)

| isomer | ΔH relative to the lowest isomer listed (kcal/mol) |
| --- | --- |
| COC(=O)COC(=O)/C=C/C(=O)O | 0.0 |
| COC(=O)COC(=O)/C=C\C(=O)O | 2.8 |

### C12H20OS (±0.2 kcal/mol)

| isomer | ΔH relative to the lowest isomer listed (kcal/mol) |
| --- | --- |
| C=C[C@@H]1CCC[C@]2(C)CCO[C@]12SC | 0.0 |
| C=C[C@@H]1CCC[C@@]2(C)CCO[C@@]12SC | 0.7 |
| C=C[C@@H]1CCC[C@]2(C)CCO[C@@]12SC | 6.0 |
| C=C[C@@H]1CCC[C@@]2(C)CCO[C@]12SC | 8.4 |

### C14H25N7O2S (±0.3 kcal/mol)

| isomer | ΔH relative to the lowest isomer listed (kcal/mol) |
| --- | --- |
| CN(c1ccnnn1)[C@@H]1C[C@@H](CN)S[C@@H]2[C@@H](CO)NCO[C@@]21CN | 0.0 |
| CN(c1ccnnn1)[C@@H]1C[C@@H](CN)S[C@H]2[C@H](CO)NCO[C@@]21CN | 0.5 |
| CN(c1ccnnn1)[C@@H]1C[C@@H](CN)S[C@H]2[C@@H](CO)NCO[C@]21CN | 1.6 |
| CN(c1ccnnn1)[C@@H]1C[C@@H](CN)S[C@H]2[C@@H](CO)NCO[C@@]21CN | 6.2 |

### C9H7N5O (±0.2 kcal/mol)

| isomer | ΔH relative to the lowest isomer listed (kcal/mol) |
| --- | --- |
| C=C(/C=N/O)c1ncnc2nnccc12 | 0.0 |
| C=C(/C=N\O)c1ncnc2nnccc12 | 2.1 |

### C15H20F3NO4S (±1 kcal/mol)

| isomer | ΔH relative to the lowest isomer listed (kcal/mol) |
| --- | --- |
| COC1(Oc2ccc(SC)c(NO)c2OC(F)(F)F)CCCCC1 | 0.0 |
| OC[C@@H]1CC[C@H](OC(F)(F)F)C[C@@](/C=N/O)(Sc2ccco2)CC1 | 11.3 |